Computed bonds broken and formed (isolated molecules, 298.15 K, bond dissociation enthalpies in kJ/mol, ±1.9 kJ/mol):

CCc1nnns1 + S → Sc1nnns1 + CC
Broken: C-C in CCc1nnns1 453, S-H in S 380
Formed: C-S in Sc1nnns1 380, C-H in CC 423
ΔH = 833 - 803 = 30 kJ/mol